A relaxed molecule, computed positions (nm). Atoms in the order of the SMILES, hydrogens last

COCCC(=O)OC(=O)C[Si](C)(C)C

Bonds of each atom but hydrogen, with their lengths:
C1: O2 0.1410, H15 0.1094, H16 0.1094, H17 0.1086
O2: C1 0.1410, C3 0.1408
C3: O2 0.1408, C4 0.1508, H18 0.1096, H19 0.1096
C4: C3 0.1508, C5 0.1506, H20 0.1092, H21 0.1087
C5: C4 0.1506, O6 0.1201, O7 0.1358
O6: C5 0.1201
O7: C5 0.1358, C8 0.1409
C8: O7 0.1409, O9 0.1193, C10 0.1482
O9: C8 0.1193
C10: C8 0.1482, Si11 0.1916, H22 0.1085, H23 0.1090
Si11: C10 0.1916, C12 0.1862, C13 0.1862, C14 0.1866
C12: Si11 0.1862, H24 0.1091, H25 0.1090, H26 0.1092
C13: Si11 0.1862, H27 0.1091, H28 0.1092, H29 0.1089
C14: Si11 0.1866, H30 0.1091, H31 0.1091, H32 0.1091

Angles: C1–O2–C3 111°, O2–C3–C4 108°, C3–C4–C5 111°, C4–C5–O6 125°, C4–C5–O7 110°, O6–C5–O7 125°, C5–O7–C8 123°, O7–C8–O9 116°, O7–C8–C10 118°, O9–C8–C10 126°, C8–C10–Si11 112°, C10–Si11–C12 108°, C10–Si11–C13 111°, C10–Si11–C14 106°, C12–Si11–C13 112°, C12–Si11–C14 111°, C13–Si11–C14 109°

atom x y z
C1 0.1251 -0.0530 0.4444
O2 0.1523 0.0288 0.3328
C3 0.0613 0.1359 0.3242
C4 0.0900 0.2096 0.1958
C5 0.0522 0.1274 0.0754
O6 -0.0347 0.0446 0.0728
O7 0.1256 0.1657 -0.0322
C8 0.1210 0.0995 -0.1565
O9 0.1430 0.1669 -0.2525
C10 0.0952 -0.0464 -0.1571
Si11 -0.0830 -0.0861 -0.2151
C12 -0.1478 -0.2238 -0.1079
C13 -0.1921 0.0646 -0.2072
C14 -0.0693 -0.1410 -0.3929
H15 0.0248 -0.0961 0.4377
H16 0.1330 0.0037 0.5376
H17 0.1986 -0.1329 0.4450
H18 0.0735 0.2033 0.4098
H19 -0.0416 0.0983 0.3240
H20 0.0313 0.3016 0.1912
H21 0.1949 0.2373 0.1895
H22 0.1133 -0.0919 -0.0603
H23 0.1625 -0.0889 -0.2316
H24 -0.2475 -0.2546 -0.1397
H25 -0.1533 -0.1913 -0.0040
H26 -0.0827 -0.3113 -0.1129
H27 -0.1478 0.1482 -0.2615
H28 -0.2885 0.0426 -0.2535
H29 -0.2100 0.0955 -0.1043
H30 -0.1676 -0.1638 -0.4345
H31 -0.0248 -0.0621 -0.4537
H32 -0.0073 -0.2302 -0.4029